Computed bond dissociation enthalpies (isolated molecules, 298.15 K, some bonds left out, machine-learned potential, ±0.02 eV):

**CC(=O)OC=CC[N+](=O)[O-]**

| bond | radicals formed | bond dissociation enthalpy (eV) |
| --- | --- | --- |
| C-N | [CH2]C=COC(C)=O + O=[N+][O-] | 1.937 |
| C-O | C[C]=O (acetyl radical) + [O]C=CC[N+](=O)[O-] | 3.270 |
| C-H | CC(=O)OC=C[CH][N+](=O)[O-] + [H] (hydrogen atom) | 3.561 |
| C-C | [CH3] (methyl radical) + O=[C]OC=CC[N+](=O)[O-] | 4.168 |
| C-H | [CH2]C(=O)OC=CC[N+](=O)[O-] + [H] (hydrogen atom) | 4.267 |
| C-O | CC([O])=O + [CH]=CC[N+](=O)[O-] | 4.372 |
| C-C | [CH]=COC(C)=O + [CH2][N+](=O)[O-] | 4.467 |
| C-H | CC(=O)O[C]=CC[N+](=O)[O-] + [H] (hydrogen atom) | 4.939 |
| C-H | CC(=O)OC=[C]C[N+](=O)[O-] + [H] (hydrogen atom) | 4.947 |

**C(=CCc1ccco1)=Cc1ccccc1**

| bond | radicals formed | bond dissociation enthalpy (eV) |
| --- | --- | --- |
| C-C | [CH]=C=Cc1ccccc1 + [CH2]c1ccco1 | 2.526 |
| C-H | C(=C[CH]c1ccco1)=Cc1ccccc1 + [H] (hydrogen atom) | 3.356 |
| C-H | [C](=C=Cc1ccccc1)Cc1ccco1 + [H] (hydrogen atom) | 3.579 |
| C-H | [C](=C=CCc1ccco1)c1ccccc1 + [H] (hydrogen atom) | 3.730 |
| C-C | [CH]=C=CCc1ccco1 + [c]1ccccc1 (phenyl radical) | 4.170 |
| C-C | [CH2]C=C=Cc1ccccc1 + [c]1ccco1 | 4.315 |
| C-H | C(=CCc1ccco1)=Cc1c[c]ccc1 + [H] (hydrogen atom) | 4.880 |
| C-H | C(=CCc1ccco1)=Cc1[c]cccc1 + [H] (hydrogen atom) | 4.894 |
| C-H | C(=CCc1ccco1)=Cc1cc[c]cc1 + [H] (hydrogen atom) | 4.895 |
| C-H | C(=CCc1cc[c]o1)=Cc1ccccc1 + [H] (hydrogen atom) | 5.192 |
| C-H | C(=CCc1c[c]co1)=Cc1ccccc1 + [H] (hydrogen atom) | 5.194 |
| C-H | C(=CCc1[c]cco1)=Cc1ccccc1 + [H] (hydrogen atom) | 5.200 |

**NCN=CC=Cc1ccccc1**

| bond | radicals formed | bond dissociation enthalpy (eV) |
| --- | --- | --- |
| C-H | N[CH]N=CC=Cc1ccccc1 + [H] (hydrogen atom) | 2.949 |
| C-N | [NH2] (amino radical) + [CH2]N=CC=Cc1ccccc1 | 2.993 |
| C-N | [CH2]N + [N]=CC=Cc1ccccc1 | 3.143 |
| C-H | NCN=[C]C=Cc1ccccc1 + [H] (hydrogen atom) | 4.245 |
| N-H | [NH]CN=CC=Cc1ccccc1 + [H] (hydrogen atom) | 4.385 |
| C-H | NCN=CC=[C]c1ccccc1 + [H] (hydrogen atom) | 4.568 |
| C-C | [CH]=NCN + [CH]=Cc1ccccc1 | 4.577 |
| C-H | NCN=C[C]=Cc1ccccc1 + [H] (hydrogen atom) | 4.845 |
| C-H | NCN=CC=Cc1c[c]ccc1 + [H] (hydrogen atom) | 4.891 |
| C-H | NCN=CC=Cc1[c]cccc1 + [H] (hydrogen atom) | 4.899 |
| C-H | NCN=CC=Cc1cc[c]cc1 + [H] (hydrogen atom) | 4.901 |
| C-C | [CH]=CC=NCN + [c]1ccccc1 (phenyl radical) | 5.125 |

**CCC(N)C(=O)NCOC(C)=O**

| bond | radicals formed | bond dissociation enthalpy (eV) |
| --- | --- | --- |
| C-C | [CH2]C (ethyl radical) + CC(=O)OCNC(=O)[CH]N | 3.266 |
| C-H | CC[C](N)C(=O)NCOC(C)=O + [H] (hydrogen atom) | 3.523 |
| C-N | CC[CH]C(=O)NCOC(C)=O + [NH2] (amino radical) | 3.548 |
| C-C | CC[CH]N + CC(=O)OCN[C]=O | 3.614 |
| C-O | [CH2]NC(=O)C(N)CC + CC([O])=O | 3.687 |
| C-C | [CH3] (methyl radical) + [CH2]C(N)C(=O)NCOC(C)=O | 3.902 |
| C-C | CCC(N)C(=O)NCO[C]=O + [CH3] (methyl radical) | 4.095 |
| C-H | CCC(N)C(=O)N[CH]OC(C)=O + [H] (hydrogen atom) | 4.251 |
| C-H | [CH2]C(=O)OCNC(=O)C(N)CC + [H] (hydrogen atom) | 4.271 |
| C-H | C[CH]C(N)C(=O)NCOC(C)=O + [H] (hydrogen atom) | 4.302 |
| C-N | CCC(N)[C]=O + CC(=O)OC[NH] | 4.316 |
| C-O | CCC(N)C(=O)NC[O] + C[C]=O (acetyl radical) | 4.348 |
| N-H | CCC([NH])C(=O)NCOC(C)=O + [H] (hydrogen atom) | 4.358 |
| C-N | CCC(N)C([NH])=O + [CH2]OC(C)=O | 4.359 |
| C-H | [CH2]CC(N)C(=O)NCOC(C)=O + [H] (hydrogen atom) | 4.362 |
| N-H | CCC(N)C(=O)[N]COC(C)=O + [H] (hydrogen atom) | 4.813 |

**COC1CCCCS1**

| bond | radicals formed | bond dissociation enthalpy (eV) |
| --- | --- | --- |
| C-O | [CH3] (methyl radical) + [O]C1CCCCS1 | 3.420 |
| C-O | C[O] (methoxy radical) + [CH]1CCCCS1 | 3.463 |
| C-H | CO[C]1CCCCS1 + [H] (hydrogen atom) | 3.956 |
| C-H | COC1CCC[CH]S1 + [H] (hydrogen atom) | 3.989 |
| C-H | COC1CC[CH]CS1 + [H] (hydrogen atom) | 4.161 |
| C-H | [CH2]OC1CCCCS1 + [H] (hydrogen atom) | 4.199 |
| C-H | COC1[CH]CCCS1 + [H] (hydrogen atom) | 4.205 |
| C-H | COC1C[CH]CCS1 + [H] (hydrogen atom) | 4.220 |

**COOCCC(C)=O**

| bond | radicals formed | bond dissociation enthalpy (eV) |
| --- | --- | --- |
| O-O | C[O] (methoxy radical) + CC(=O)CC[O] | 1.700 |
| C-O | [CH3] (methyl radical) + CC(=O)CCO[O] | 2.916 |
| C-O | CO[O] + [CH2]CC(C)=O | 2.999 |
| C-C | [CH2]COOC + C[C]=O (acetyl radical) | 3.689 |
| C-C | COOCC[C]=O + [CH3] (methyl radical) | 3.692 |
| C-H | COOC[CH]C(C)=O + [H] (hydrogen atom) | 4.068 |
| C-H | [CH2]C(=O)CCOOC + [H] (hydrogen atom) | 4.192 |